Calculated isomers (isolated molecules, 298.15 K):

**C11H22BrNOSSi (±0.3 kcal/mol)**

| isomer | ΔH relative to the lowest isomer listed (kcal/mol) |
| --- | --- |
| C[Si](C)(C)[C@H]1CC[C@H](Br)SCC[C@@H]1/C=N/O | 1.9 |
| C[Si](C)(C)[C@H]1CC[C@@H](Br)SCC[C@H]1/C=N\O | 1.3 |
| C[Si](C)(C)[C@H]1CC[C@H](Br)SCC[C@H]1/C=N/O | 1.9 |
| C[Si](C)(C)[C@H]1CC[C@@H](Br)SCC[C@H]1/C=N/O | 0.0 |

**C9H23NO2Si (±0.6 kcal/mol)**

| isomer | ΔH relative to the lowest isomer listed (kcal/mol) |
| --- | --- |
| COC(C[Si](C)(C)C)(OC)N(C)C | 0.0 |
| COC(CN(C)C)(OC)[Si](C)(C)C | 10.6 |

**C16H18O (±0.3 kcal/mol)**

| isomer | ΔH relative to the lowest isomer listed (kcal/mol) |
| --- | --- |
| C#CC[C@H](C=C)C[C@@H](C=C)Oc1ccccc1 | 0.0 |
| C#CC[C@H](C=C)C[C@H](C=C)Oc1ccccc1 | 0.4 |

**C10H9NO (±0.5 kcal/mol)**

| isomer | ΔH relative to the lowest isomer listed (kcal/mol) |
| --- | --- |
| c1ccc(Cc2ccno2)cc1 | 3.9 |
| Cc1ccc(-c2ccno2)cc1 | 0.0 |
| c1ccc(Cc2ccon2)cc1 | 4.7 |
| C=Cc1cc(C=C)nc(C=O)c1 | 1.1 |
| Cc1ccc(-c2ccon2)cc1 | 1.4 |

**C12H17NO (±0.2 kcal/mol)**

| isomer | ΔH relative to the lowest isomer listed (kcal/mol) |
| --- | --- |
| C#C[C@]12C[C@@H]1CCCC[C@@H]2NC(C)=O | 12.0 |
| C#C[C@]12C[C@H]1CCCC[C@@H]2NC(C)=O | 0.0 |
| C#C[C@]12C[C@@H]1CCCC[C@H]2NC(C)=O | 14.4 |
| C#C[C@]12C[C@H]1CCCC[C@H]2NC(C)=O | 3.9 |

**C5H10N2O (±0.18 kcal/mol)**

| isomer | ΔH relative to the lowest isomer listed (kcal/mol) |
| --- | --- |
| CC/C=N\CC(N)=O | 2.4 |
| CC/C=N/CC(N)=O | 0.0 |

**C9H10N2 (±0.5 kcal/mol)**

| isomer | ΔH relative to the lowest isomer listed (kcal/mol) |
| --- | --- |
| CN(C)c1cccc(C#N)c1 | 0.0 |
| C#Cc1cncc(N(C)C)c1 | 39.6 |
| CN(C)c1ccccc1C#N | 1.0 |

**C3H7BFNO3 (±0.4 kcal/mol)**

| isomer | ΔH relative to the lowest isomer listed (kcal/mol) |
| --- | --- |
| NC(=O)C[C@H](F)B(O)O | 2.0 |
| NC(=O)[C@H](F)CB(O)O | 0.0 |
| O/N=C(\CCF)B(O)O | 51.5 |